Computed geometry (gas phase, Å, at the energy minimum)

52
C16H30FNO4
H 2.2539 4.5539 1.1511
H 2.3272 0.2701 -2.7469
C 1.4225 4.1532 0.5780
C -2.4468 -2.5829 -0.8326
H 0.7965 -3.1481 2.8168
H -1.3329 2.5981 -0.2917
H -3.6218 0.7402 -1.0451
H -0.5863 -2.0737 2.6783
C 0.7069 -0.2441 0.8539
N -1.2121 -1.9519 -1.2767
H -1.6804 2.0138 -1.9148
F -2.2586 -0.3448 -2.6114
H 0.8941 -1.4972 3.4238
H -3.2118 1.3988 0.5346
H -2.2517 -3.6437 -0.6850
O 0.1110 0.9538 2.8048
H 2.5623 -1.4398 -0.9153
H 3.2379 -0.1737 0.1316
C -0.6047 -2.7197 -2.3563
H 3.0975 1.4650 -1.6894
H 0.5958 4.8537 0.5548
C -1.0761 0.9595 2.0130
H 2.1100 -1.8172 1.2562
H -0.0564 1.8224 -1.2328
H -0.3372 -0.3081 -2.0615
C -3.0533 0.5549 -0.1373
C 1.8060 1.9972 1.3628
C -1.2821 -0.5724 -1.5991
C -0.8368 -0.0033 0.8401
H 4.0088 0.0544 -2.2456
O 0.9086 2.9723 1.2036
C 1.0266 -1.6899 1.2552
H 2.0047 0.2890 2.5592
C 2.5707 -0.3662 -0.7100
H -1.8866 0.6378 2.6636
C 3.0289 0.4046 -1.9241
C -1.1184 1.8043 -1.0045
H -1.2870 -0.9596 1.0996
O 2.9695 2.0981 1.0606
H -3.2592 -2.4784 -1.5588
C 0.5004 -2.1185 2.6211
H -2.7724 -2.1738 0.1188
H -1.2785 1.9739 1.6707
C 1.2096 0.7330 1.9608
H -3.4592 -0.3305 0.3463
H 0.3423 -2.2613 -2.6370
C -1.5545 0.4359 -0.4613
H -1.2424 -2.7782 -3.2454
H -0.4064 -3.7319 -2.0061
H 0.6137 -2.3324 0.4761
O 1.2487 0.0794 -0.4161
H 1.7592 3.9238 -0.4303

Structure: CCO[C@@]1(CC)[C@@H](C(=O)OC)OC[C@H]1C(C)(C)[C@H](F)N(C)C